**Conformers (calculated, gas phase, atoms numbered as in the SMILES, hydrogens last, machine-learned potential, ±0.004 eV)**

**C#CCc1cccc(/C=C\OC)c1**

conformer: shape | ΔE (eV)
- 1: C2-C3-C4-C5 8°; C7-C8-C9-C10 -179°; C9-C10-O11-C12 179° | 0.000
- 2: C2-C3-C4-C5 24°; C7-C8-C9-C10 -178°; C9-C10-O11-C12 178° | 0.002
- 3: C2-C3-C4-C5 77°; C7-C8-C9-C10 -178°; C9-C10-O11-C12 177° | 0.019
- 4: C2-C3-C4-C5 -88°; C7-C8-C9-C10 178°; C9-C10-O11-C12 -175° | 0.021
- 5: C2-C3-C4-C5 -79°; C7-C8-C9-C10 2°; C9-C10-O11-C12 173° | 0.026

**CO[C@@H]1C[C@H]1C**

- 1: C1-O2-C3-C4 -81° | 0.000
- 2: C1-O2-C3-C4 151° | 0.002

**COc1cc(CC#N)on1**

- 1: C1-O2-C3-C4 180°; C4-C5-C6-C7 0° | 0.000
- 2: C1-O2-C3-C4 179°; C4-C5-C6-C7 -74° | 0.064
- 3: C1-O2-C3-C4 -1°; C4-C5-C6-C7 1° | 0.162

**c1noc(OC[C@@H]2CC[C@@H]3NCS[C@@H]3CC2)n1**

- 1: O3-C4-O5-C6 -177°; C4-O5-C6-C7 80°; O5-C6-C7-C8 179° | 0.000
- 2: O3-C4-O5-C6 -179°; C4-O5-C6-C7 176°; O5-C6-C7-C8 -66° | 0.000
- 3: O3-C4-O5-C6 178°; C4-O5-C6-C7 -79°; O5-C6-C7-C8 -54° | 0.004
- 4: O3-C4-O5-C6 176°; C4-O5-C6-C7 -100°; O5-C6-C7-C8 67° | 0.006
- 5: O3-C4-O5-C6 180°; C4-O5-C6-C7 179°; O5-C6-C7-C8 -60° | 0.032

**c1noc(OC[C@H]2CC[C@@H]3NCS[C@@H]3CC2)n1**

- 1: O3-C4-O5-C6 -177°; C4-O5-C6-C7 81°; O5-C6-C7-C8 62° | 0.000
- 2: O3-C4-O5-C6 -180°; C4-O5-C6-C7 179°; O5-C6-C7-C8 175° | 0.016
- 3: O3-C4-O5-C6 -180°; C4-O5-C6-C7 180°; O5-C6-C7-C8 -62° | 0.017
- 4: O3-C4-O5-C6 -177°; C4-O5-C6-C7 105°; O5-C6-C7-C8 -65° | 0.041
- 5: O3-C4-O5-C6 177°; C4-O5-C6-C7 -107°; O5-C6-C7-C8 -60° | 0.047

**N#Cc1cccc(OP(=O)(O)O)c1**

- 1: C6-C7-O8-P9 -56°; C7-O8-P9-O10 59°; O8-P9-O11-H17 149°; O8-P9-O12-H18 -110° | 0.000
- 2: C6-C7-O8-P9 127°; C7-O8-P9-O10 59°; O8-P9-O11-H17 149°; O8-P9-O12-H18 -110° | 0.008
- 3: C6-C7-O8-P9 -40°; C7-O8-P9-O10 57°; O8-P9-O11-H17 -115°; O8-P9-O12-H18 -55° | 0.063